# Calculated interaction energies (isolated molecules, molecules kept rigid in the shapes that they have in contact, zero with the same shapes far apart, ±0.1 kcal/mol)

## chlorobenzene (Clc1ccccc1) and dimethyl sulfone (CS(C)(=O)=O), C···S

distance (Å): interaction energy (kcal/mol)
3.44: -2.8
3.64: -5.0
3.84: -5.6
4.04: -5.3
4.24: -4.7
4.54: -3.7
4.84: -2.8
5.34: -1.8
5.84: -1.2
6.84: -0.6
7.84: -0.3
9.84: -0.1

## CC(=O)NCF and benzene (c1ccccc1), C···C

3.16: -3.2
3.36: -5.5
3.56: -6.0
3.76: -5.7
3.96: -5.1
4.26: -4.0
4.56: -3.0
5.06: -1.9
5.56: -1.3
6.56: -0.6
7.56: -0.3
9.56: -0.1

## Cl/C=C/[C@@H]1CO1 and fluoromethane (CF), O···C

2.85: -1.1
3.05: -3.1
3.25: -3.6
3.45: -3.3
3.65: -2.9
3.95: -2.2
4.25: -1.7
4.75: -1.1
5.25: -0.7
6.25: -0.3
7.25: -0.2
9.25: -0.1

## dimethyl ether (COC) and ethylene oxide (C1CO1), O···C

2.88: -1.3
3.08: -3.4
3.28: -3.8
3.48: -3.6
3.68: -3.1
3.98: -2.4
4.28: -1.7
4.78: -1.0
5.28: -0.6
6.28: -0.3
7.28: -0.2
9.28: -0.1

## CC(=S)[S@@](C)=O and acetamide (CC(N)=O), O···H

1.46: -6.2
1.66: -12.0
1.86: -13.3
2.06: -12.6
2.26: -11.2
2.56: -8.8
2.86: -6.7
3.36: -4.2
3.86: -2.7
4.86: -1.3
5.86: -0.7
7.86: -0.3

## CC[C@@H](F)Cl and hydrogen sulfide (S), Cl···S

3.34: -1.5
3.54: -2.5
3.74: -2.8
3.94: -2.6
4.14: -2.4
4.44: -1.9
4.74: -1.4
5.24: -0.9
5.74: -0.6
6.74: -0.3
7.74: -0.1
9.74: 0.0